Reaction enthalpies from bond strengths, computed (gas phase, 298.15 K, bond dissociation enthalpies in kJ/mol, ±1.8 kJ/mol)

CCC(Cl)C=O + C → CCC(C)(Cl)C=O + [H][H]; broken C-H in CCC(Cl)C=O 357, C-H in C 438; formed C-C in CCC(C)(Cl)C=O 323, H-H in [H][H] 435; ΔH 795 - 758 = 37 kJ/mol